Proton affinities (computed, isolated molecules, 298.15 K, ±1.9 kJ/mol)

**C#CCC(O)CCO**

ion formed,atom,proton affinity (kJ/mol)
C#CCC([OH2+])CCO,O,869.1
C#CCC(O)CC[OH2+],O,862.1

**C#CCC(O)CF**

ion formed,atom,proton affinity (kJ/mol)
C#CCC([OH2+])CF,O,787.4

**C#CCC(O)CN=[N+]=[N-]**

ion formed,atom,proton affinity (kJ/mol)
C#CCC([OH2+])CN=[N+]=[N-],O,810.2

**C#CCC(O)CON=O**

ion formed,atom,proton affinity (kJ/mol)
C#CCC([OH2+])CON=O,O,807.8

**C=CCC(O)CBr**

ion formed,atom,proton affinity (kJ/mol)
C=CCC([OH2+])CBr,O,810.2

**C=CCC(O)CC**

ion formed,atom,proton affinity (kJ/mol)
C=CCC([OH2+])CC,O,822.3